A relaxed molecule: calculated positions (Å); atoms in the order of the SMILES, hydrogens last

{"atoms": ["C", "C", "C", "C", "C", "C", "Cl", "C", "C", "O", "C", "F", "F", "F", "C", "C", "H", "H", "H", "H", "H", "H", "H", "H", "H", "H", "H", "H"],
 "positions": [[2.58, -2.84, -1.51], [1.49, -2.11, -0.77], [1.8, -1.19, 0.23], [0.8, -0.53, 0.93], [-0.54, -0.78, 0.65], [-1.6, 0.02, 1.35], [-2.86, -1.06, 2.05], [-2.3, 1.02, 0.44], [-1.32, 1.98, -0.21], [-0.63, 2.67, 0.86], [0.31, 3.53, 0.46], [0.87, 4.06, 1.53], [1.27, 2.94, -0.27], [-0.19, 4.51, -0.3], [-0.86, -1.7, -0.34], [0.15, -2.36, -1.04], [3.44, -2.2, -1.66], [2.91, -3.72, -0.95], [2.23, -3.19, -2.48], [2.84, -0.98, 0.45], [1.06, 0.19, 1.69], [-1.16, 0.53, 2.2], [-2.82, 0.48, -0.35], [-3.03, 1.58, 1.02], [-0.59, 1.44, -0.81], [-1.84, 2.71, -0.82], [-1.9, -1.92, -0.56], [-0.12, -3.08, -1.81]]}

Bonds of each atom but hydrogen, with their lengths:
C1: C2 1.51, H17 1.08, H18 1.09, H19 1.09
C2: C1 1.51, C3 1.39, C16 1.39
C3: C2 1.39, C4 1.39, H20 1.08
C4: C3 1.39, C5 1.39, H21 1.08
C5: C4 1.39, C6 1.50, C15 1.39
C6: C5 1.50, Cl7 1.80, C8 1.52, H22 1.08
Cl7: C6 1.80
C8: C6 1.52, C9 1.52, H23 1.09, H24 1.09
C9: C8 1.52, O10 1.45, H25 1.09, H26 1.08
O10: C9 1.45, C11 1.34
C11: O10 1.34, F12 1.32, F13 1.34, F14 1.34
F12: C11 1.32
F13: C11 1.34
F14: C11 1.34
C15: C5 1.39, C16 1.39, H27 1.09
C16: C2 1.39, C15 1.39, H28 1.09

Aromatic bonds: C2:C3, C2:C16, C3:C4, C4:C5, C5:C15, C15:C16

SMILES: Cc1ccc([C@H](Cl)CCOC(F)(F)F)cc1